# Electron affinities of radicals, computed (gas phase, 298.15 K, machine-learned potential, ±3 kJ/mol)

radical: anion | electron affinity (kJ/mol)
N#Cn1nc(C(=O)OC=O)cc1C[O]: N#Cn1nc(C(=O)OC=O)cc1C[O-] | 303
N#Cn1nccc1CCCn1nnnc1[N]N: N#Cn1nccc1CCCn1nnnc1[N-]N | 217
N#Cn1nccc1CCCn1nnnc1N[NH]: N#Cn1nccc1CCCn1nnnc1N[NH-] | 152